**Calculated enthalpies of homolysis (isolated molecules, 298.15 K, machine-learned potential, ±0.6 kcal/mol)**

CCc1cnnn1C:

bond,radicals formed,enthalpy of homolysis (kcal/mol)
C-H,CCc1[c]nnn1C + hydrogen atom ([H]),119.0
C-C,ethyl radical ([CH2]C) + Cn1[c]cnn1,111.8
C-H,[CH2]Cc1cnnn1C + hydrogen atom ([H]),101.8
C-H,[CH2]n1nncc1CC + hydrogen atom ([H]),95.0
C-N,CCC1=CN=N[N]1 + methyl radical ([CH3]),91.4
C-H,C[CH]c1cnnn1C + hydrogen atom ([H]),87.7
C-C,methyl radical ([CH3]) + [CH2]c1cnnn1C,77.9

Cc1ccc(C(Cl)CCO)cc1:

bond,radicals formed,enthalpy of homolysis (kcal/mol)
C-H,Cc1c[c]c(C(Cl)CCO)cc1 + hydrogen atom ([H]),112.8
C-H,Cc1[c]cc(C(Cl)CCO)cc1 + hydrogen atom ([H]),112.4
O-H,Cc1ccc(C(Cl)CC[O])cc1 + hydrogen atom ([H]),105.1
C-C,methyl radical ([CH3]) + OCCC(Cl)c1cc[c]cc1,103.4
C-C,Cc1cc[c]cc1 + OCC[CH]Cl,101.3
C-H,Cc1ccc(C(Cl)[CH]CO)cc1 + hydrogen atom ([H]),99.6
C-H,Cc1ccc(C(Cl)C[CH]O)cc1 + hydrogen atom ([H]),95.1
C-O,[CH2]CC(Cl)c1ccc(C)cc1 + hydroxyl radical ([OH]),94.8
C-H,[CH2]c1ccc(C(Cl)CCO)cc1 + hydrogen atom ([H]),89.3
C-C,[CH2]C(Cl)c1ccc(C)cc1 + [CH2]O,87.4
C-H,Cc1ccc([C](Cl)CCO)cc1 + hydrogen atom ([H]),85.7
C-C,Cc1ccc([CH]Cl)cc1 + [CH2]CO,77.7
C-Cl,Cc1ccc([CH]CCO)cc1 + chlorine atom ([Cl]),72.4

CCOCc1cc(CC)cc(NC(=O)C#Cc2nnsn2)n1:

bond,radicals formed,enthalpy of homolysis (kcal/mol)
C-C,[C]#CC(=O)Nc1cc(CC)cc(COCC)n1 + [c]1nnsn1,139.7
C-C,CCOCc1cc(CC)cc(N[C]=O)n1 + [C]#Cc1nnsn1,119.5
C-H,CCOCc1[c]c(CC)cc(NC(=O)C#Cc2nnsn2)n1 + hydrogen atom ([H]),115.5
C-H,CCOCc1cc(CC)[c]c(NC(=O)C#Cc2nnsn2)n1 + hydrogen atom ([H]),114.7
C-N,CCOCc1cc(CC)c[c]n1 + [NH]C(=O)C#Cc1nnsn1,113.4
N-H,CCOCc1cc(CC)cc([N]C(=O)C#Cc2nnsn2)n1 + hydrogen atom ([H]),105.1
C-C,CCOCc1c[c]cc(NC(=O)C#Cc2nnsn2)n1 + ethyl radical ([CH2]C),103.2
C-H,[CH2]COCc1cc(CC)cc(NC(=O)C#Cc2nnsn2)n1 + hydrogen atom ([H]),102.8
C-H,[CH2]Cc1cc(COCC)nc(NC(=O)C#Cc2nnsn2)c1 + hydrogen atom ([H]),102.2
C-C,[CH2]OCC + CCc1c[c]nc(NC(=O)C#Cc2nnsn2)c1,97.1
C-H,C[CH]OCc1cc(CC)cc(NC(=O)C#Cc2nnsn2)n1 + hydrogen atom ([H]),95.5
C-H,C[CH]c1cc(COCC)nc(NC(=O)C#Cc2nnsn2)c1 + hydrogen atom ([H]),90.5
C-C,methyl radical ([CH3]) + [CH2]OCc1cc(CC)cc(NC(=O)C#Cc2nnsn2)n1,88.1
C-O,ethyl radical ([CH2]C) + CCc1cc(C[O])nc(NC(=O)C#Cc2nnsn2)c1,85.9
C-N,CCOCc1cc(CC)cc([NH])n1 + O=[C]C#Cc1nnsn1,85.8
C-H,CCO[CH]c1cc(CC)cc(NC(=O)C#Cc2nnsn2)n1 + hydrogen atom ([H]),84.0
C-C,[CH2]c1cc(COCC)nc(NC(=O)C#Cc2nnsn2)c1 + methyl radical ([CH3]),79.1
C-O,CC[O] + [CH2]c1cc(CC)cc(NC(=O)C#Cc2nnsn2)n1,74.9

O=C1OCC([SiH3])C1Oc1ccccc1:

bond,radicals formed,enthalpy of homolysis (kcal/mol)
C-H,O=C1OCC([SiH3])C1Oc1cc[c]cc1 + hydrogen atom ([H]),113.7
C-H,O=C1OCC([SiH3])C1Oc1[c]cccc1 + hydrogen atom ([H]),113.6
C-H,O=C1OCC([SiH3])C1Oc1c[c]ccc1 + hydrogen atom ([H]),112.7
C-O,[O]C1C(=O)OCC1[SiH3] + phenyl radical ([c]1ccccc1),102.1
C-H,O=C1O[CH]C([SiH3])C1Oc1ccccc1 + hydrogen atom ([H]),96.9
C-H,O=C1OC[C]([SiH3])C1Oc1ccccc1 + hydrogen atom ([H]),96.0
Si-H,O=C1OCC([SiH2])C1Oc1ccccc1 + hydrogen atom ([H]),92.6
C-H,O=C1OCC([SiH3])[C]1Oc1ccccc1 + hydrogen atom ([H]),89.5
C-Si,O=C1OC[CH]C1Oc1ccccc1 + [SiH3],85.6
C-O,O=C1[CH]C([SiH3])CO1 + phenoxy radical ([O]c1ccccc1),58.6

CC(=O)OC(O)CC(=O)CC1CO1:

bond,radicals formed,enthalpy of homolysis (kcal/mol)
O-H,CC(=O)OC([O])CC(=O)CC1CO1 + hydrogen atom ([H]),108.5
C-H,CC(=O)OC(O)CC(=O)CC1[CH]O1 + hydrogen atom ([H]),103.8
C-H,CC(=O)OC(O)CC(=O)C[C]1CO1 + hydrogen atom ([H]),103.0
C-O,CC(=O)O[CH]CC(=O)CC1CO1 + hydroxyl radical ([OH]),102.2
C-O,acetyl radical (C[C]=O) + [O]C(O)CC(=O)CC1CO1,100.0
C-H,[CH2]C(=O)OC(O)CC(=O)CC1CO1 + hydrogen atom ([H]),98.6
C-H,CC(=O)O[C](O)CC(=O)CC1CO1 + hydrogen atom ([H]),98.6
C-H,CC(=O)OC(O)[CH]C(=O)CC1CO1 + hydrogen atom ([H]),95.5
C-C,methyl radical ([CH3]) + O=[C]OC(O)CC(=O)CC1CO1,95.2
C-O,CC([O])=O + O=C(C[CH]O)CC1CO1,91.1
C-H,CC(=O)OC(O)CC(=O)[CH]C1CO1 + hydrogen atom ([H]),90.4
C-C,[CH2]C(=O)CC(O)OC(C)=O + [CH]1CO1,89.6
C-C,[CH2]C(O)OC(C)=O + O=[C]CC1CO1,85.7
C-C,CC(=O)O[CH]O + [CH2]C(=O)CC1CO1,84.6
C-C,CC(=O)OC(O)C[C]=O + [CH2]C1CO1,81.6

CC(=O)NN1CCC(CO)CC1=O:

bond,radicals formed,enthalpy of homolysis (kcal/mol)
O-H,CC(=O)NN1CCC(C[O])CC1=O + hydrogen atom ([H]),105.0
C-H,CC(=O)NN1C[CH]C(CO)CC1=O + hydrogen atom ([H]),100.6
C-H,CC(=O)NN1CC[C](CO)CC1=O + hydrogen atom ([H]),99.7
C-H,[CH2]C(=O)NN1CCC(CO)CC1=O + hydrogen atom ([H]),98.6
C-H,CC(=O)NN1CCC([CH]O)CC1=O + hydrogen atom ([H]),95.8
C-H,CC(=O)NN1CCC(CO)[CH]C1=O + hydrogen atom ([H]),95.4
C-O,[CH2]C1CCN(NC(C)=O)C(=O)C1 + hydroxyl radical ([OH]),95.1
N-H,CC(=O)[N]N1CCC(CO)CC1=O + hydrogen atom ([H]),94.5
C-H,CC(=O)NN1[CH]CC(CO)CC1=O + hydrogen atom ([H]),93.0
C-C,methyl radical ([CH3]) + O=[C]NN1CCC(CO)CC1=O,90.0
C-C,CC(=O)NN1CC[CH]CC1=O + [CH2]O,87.1
N-N,CC([NH])=O + O=C1CC(CO)CC[N]1,82.5
C-N,acetyl radical (C[C]=O) + [NH]N1CCC(CO)CC1=O,76.2

CCC(S)CC(=O)O:

bond,radicals formed,enthalpy of homolysis (kcal/mol)
O-H,CCC(S)CC([O])=O + hydrogen atom ([H]),110.4
C-O,CCC(S)C[C]=O + hydroxyl radical ([OH]),110.0
C-H,[CH2]CC(S)CC(=O)O + hydrogen atom ([H]),101.3
C-H,C[CH]C(S)CC(=O)O + hydrogen atom ([H]),98.2
C-H,CC[C](S)CC(=O)O + hydrogen atom ([H]),94.4
C-H,CCC(S)[CH]C(=O)O + hydrogen atom ([H]),93.1
C-C,[CH2]C(S)CC + O=[C]O,92.3
C-C,methyl radical ([CH3]) + [CH2]C(S)CC(=O)O,89.5
S-H,CCC([S])CC(=O)O + hydrogen atom ([H]),88.2
C-C,ethyl radical ([CH2]C) + O=C(O)C[CH]S,84.1
C-C,CC[CH]S + [CH2]C(=O)O,80.4
C-S,CC[CH]CC(=O)O + sulfanyl radical ([SH]),74.5

ClPCc1cccs1:

bond,radicals formed,enthalpy of homolysis (kcal/mol)
C-H,ClPCc1cc[c]s1 + hydrogen atom ([H]),117.9
C-H,ClPCc1[c]ccs1 + hydrogen atom ([H]),115.6
C-H,ClPCc1c[c]cs1 + hydrogen atom ([H]),115.6
C-C,[CH2]PCl + [c]1cccs1,105.0
C-H,ClP[CH]c1cccs1 + hydrogen atom ([H]),84.4
Cl-P,chlorine atom ([Cl]) + [PH]Cc1cccs1,82.8
P-H,Cl[P]Cc1cccs1 + hydrogen atom ([H]),76.9
C-P,[PH]Cl + [CH2]c1cccs1,56.3